**Electron affinities of radicals (computed, gas phase, 298.15 K, machine-learned potential, ±0.5 kcal/mol)**

{"radical": "O=CC1CC[N]CNC1", "anion": "O=CC1CC[N-]CNC1", "electron_affinity_kcal_per_mol": 27.7}
{"radical": "O=CC1CCNC[N]C1", "anion": "O=CC1CCNC[N-]C1", "electron_affinity_kcal_per_mol": 30.8}
{"radical": "O=C[C]1CCNCNC1", "anion": "O=C[C-]1CCNCNC1", "electron_affinity_kcal_per_mol": 39.4}